Calculated proton affinities (gas phase, 298.15 K, from a machine-learned potential, ±2 kJ/mol)

CC(C)C1CCCC1N

| ion formed | atom | proton affinity (kJ/mol) |
| --- | --- | --- |
| CC(C)C1CCCC1[NH3+] | N | 940.3 |

C=CCC=COCC=C

| ion formed | atom | proton affinity (kJ/mol) |
| --- | --- | --- |
| C=CCC=C[OH+]CC=C | O | 831.3 |

CP(C)CC(F)CC=O

| ion formed | atom | proton affinity (kJ/mol) |
| --- | --- | --- |
| C[PH+](C)CC(F)CC=O | P | 959.1 |

SCC=CCC1CC1

| ion formed | atom | proton affinity (kJ/mol) |
| --- | --- | --- |
| [SH2+]CC=CCC1CC1 | S | 809.0 |